**Computed heats of reaction (isolated molecules, 298.15 K, machine-learned potential, ±0.7 kcal/mol)**

| reaction | ΔH (kcal/mol) |
| --- | --- |
| CN(C)CCCCCCO + ClCl = CN(C)CCCC(Cl)CCO + Cl | -30.8 |
| CN(C)CCCCCCO = C=CCCCCN(C)C + O | 9.6 |
| CN(C)CCCCCCO + C = CCCCCCN(C)C + CO | 7.2 |
| CN(C)CCCCCCO = CN(C)CCCCCC=O + [H][H] | 18.1 |
| CN(C)CCCCCCO + ClCl = CN(C)CCCCC(Cl)CO + Cl | -33.5 |
| CN(C)CCCCCCO + C = CCCCCN(C)C + CCO | 4.2 |
| O=C(O)CC1=CCCS1(=O)=O + BrBr = O=C(O)CC1(Br)C(Br)CCS1(=O)=O | -21.6 |
| O=C(O)CC1=CCCS1(=O)=O + CN = CNC(=O)CC1=CCCS1(=O)=O + O | -9.6 |
| O=C(O)CC1=CCCS1(=O)=O + Cl = O=C(O)CC1C(Cl)CCS1(=O)=O | -14.0 |
| O=C(O)CC1=CCCS1(=O)=O + [H][H] = O=C(O)CC1CCCS1(=O)=O | -29.1 |
| O=C(O)CC1=CCCS1(=O)=O = CC1=CCCS1(=O)=O + O=C=O | -8.9 |
| O=C(O)CC1=CCCS1(=O)=O + CO = COC(=O)CC1=CCCS1(=O)=O + O | -5.1 |
| O=C(O)CC1=CCCS1(=O)=O + Br = O=C(O)CC1(Br)CCCS1(=O)=O | -12.9 |
| O=C(O)CC1=CCCS1(=O)=O + ClCl = O=C(O)CC1=CCC(Cl)S1(=O)=O + Cl | -24.3 |
| CSc1nc(N(C)C)c[nH]1 + ClCl = CSc1nc(N(C)C)c(Cl)[nH]1 + Cl | -23.6 |
| CSc1nc(N(C)C)c[nH]1 + O[N+](=O)[O-] = CSc1nc(N(C)C)c([N+](=O)[O-])[nH]1 + O | -30.5 |
| CSc1nc(N(C)C)c[nH]1 + OO = CN(C)c1c[nH]c(S(C)=O)n1 + O | -50.7 |
| CSc1nc(N(C)C)c[nH]1 + ClCl = CSc1nc(N(C)CCl)c[nH]1 + Cl | -34.2 |
| CSc1nc(N(C)C)c[nH]1 + ClCl = CN(C)c1c[nH]c(SCCl)n1 + Cl | -26.8 |
| CC(C)CC(O)CCO + ClCl = CC(C)CC(O)C(Cl)CO + Cl | -30.0 |
| CC(C)CC(O)CCO = CC(C)CC=CCO + O | 11.9 |
| CC(C)CC(O)CCO = CC(C)CC(O)CC=O + [H][H] | 16.4 |
| CC(C)CC(O)CCO = C=CC(O)CC(C)C + O | 11.3 |
| CC(C)CC(O)CCO + C = CC(C)CC(C)O + CCO | 4.5 |
| CC(C)CC(O)CCO + ClCl = CC(C)C(Cl)C(O)CCO + Cl | -30.9 |
| CC(C)CC(O)CCO + C = CCC(O)CC(C)C + CO | 7.6 |
| CC(C)CC(O)CCO = CC(C)CC(=O)CCO + [H][H] | 12.7 |
| N#Cc1nc(C(=O)O)co1 + ClCl = N#Cc1nc(C(=O)O)c(Cl)o1 + Cl | -23.5 |
| N#Cc1nc(C(=O)O)co1 + O = NC(=O)c1nc(C(=O)O)co1 | -25.7 |
| N#Cc1nc(C(=O)O)co1 + C = Cc1coc(C#N)n1 + O=CO | 3.6 |
| N#Cc1nc(C(=O)O)co1 + O[N+](=O)[O-] = N#Cc1nc(C(=O)O)c([N+](=O)[O-])o1 + O | -12.6 |
| N#Cc1nc(C(=O)O)co1 = N#Cc1ncco1 + O=C=O | -7.8 |
| N#Cc1nc(C(=O)O)co1 + C = C#N + Cc1nc(C(=O)O)co1 | -4.7 |
| N#Cc1nc(C(=O)O)co1 + CN = CNC(=O)c1coc(C#N)n1 + O | -12.1 |
| N#Cc1nc(C(=O)O)co1 + CO = COC(=O)c1coc(C#N)n1 + O | -5.5 |
| CC(=O)c1cnc2ccnnc2c1 + ClCl = O=C(CCl)c1cnc2ccnnc2c1 + Cl | -23.4 |
| CC(=O)c1cnc2ccnnc2c1 + C#N = CC(O)(C#N)c1cnc2ccnnc2c1 | -7.0 |
| CC(=O)c1cnc2ccnnc2c1 + ClCl = CC(=O)c1cnc2cc(Cl)nnc2c1 + Cl | -28.3 |
| CC(=O)c1cnc2ccnnc2c1 + NO = CC(=NO)c1cnc2ccnnc2c1 + O | -11.5 |
| CC(=O)c1cnc2ccnnc2c1 + CN = CN=C(C)c1cnc2ccnnc2c1 + O | -1.6 |
| CC(=O)c1cnc2ccnnc2c1 + [H][H] = CC(O)c1cnc2ccnnc2c1 | -13.2 |
| CC(=O)c1cnc2ccnnc2c1 + O[N+](=O)[O-] = CC(=O)c1cnc2ccnnc2c1[N+](=O)[O-] + O | -18.2 |
| CC(=O)c1cnc2ccnnc2c1 + ClCl = CC(=O)c1cnc2c(Cl)cnnc2c1 + Cl | -26.7 |
| CC(=O)C1CCCC(C=O)C1 + C#N = CC(O)(C#N)C1CCCC(C=O)C1 | -11.1 |
| CC(=O)C1CCCC(C=O)C1 + C#N = CC(=O)C1CCCC(C(O)C#N)C1 | -13.7 |
| CC(=O)C1CCCC(C=O)C1 + OO = CC(=O)C1CCCC(C(=O)O)C1 + O | -88.3 |
| CC(=O)C1CCCC(C=O)C1 + ClCl = O=CC1CCCC(C(=O)CCl)C1 + Cl | -24.7 |
| CC(=O)C1CCCC(C=O)C1 + C = CC1CCCC(C=O)C1 + CC=O | 8.6 |
| CC(=O)C1CCCC(C=O)C1 + [H][H] = CC(=O)C1CCCC(CO)C1 | -16.9 |
| CC(=O)C1CCCC(C=O)C1 + O = CC(=O)C1CCCC(C(O)O)C1 | -7.1 |
| CC(=O)C1CCCC(C=O)C1 + CN = CN=CC1CCCC(C(C)=O)C1 + O | -5.0 |
| CC(OS(C)(=O)=O)C1CCC1 + C = CC1CCC1 + CCOS(C)(=O)=O | 7.4 |
| CC(OS(C)(=O)=O)C1CCC1 + [H][H] = CCC(C)C(C)OS(C)(=O)=O | -34.3 |
| CC(OS(C)(=O)=O)C1CCC1 + O = CC(O)C1CCC1 + CS(=O)(=O)O | 5.3 |
| CC(OS(C)(=O)=O)C1CCC1 + N = CC(N)C1CCC1 + CS(=O)(=O)O | 3.3 |
| CC(OS(C)(=O)=O)C1CCC1 + ClCl = CC(OS(C)(=O)=O)C1CC(Cl)C1 + Cl | -32.0 |
| CC(OS(C)(=O)=O)C1CCC1 + ClCl = CS(=O)(=O)OC(CCl)C1CCC1 + Cl | -26.9 |
| CC(OS(C)(=O)=O)C1CCC1 + [H][H] = CCCCC(C)OS(C)(=O)=O | -33.9 |
| CC(C)(C)CC#CCF + C = C#CCC(C)(C)C + CCF | 1.8 |
| CC(C)(C)CC#CCF + C = CC#CCF + CC(C)(C)C | 2.8 |
| CC(C)(C)CC#CCF + ClCl = CC(C)(C)C(Cl)C#CCF + Cl | -26.5 |
| CC(C)(C)CC#CCF + ClCl = CC(C)(CCl)CC#CCF + Cl | -29.1 |
| CC(C)(C)CC#CCF + [H][H] = CC(C)(C)CC=CCF | -40.4 |
| N#CC1=CCCC1c1ccc(F)cc1 + O = N#CC1C(O)CCC1c1ccc(F)cc1 | -7.4 |
| N#CC1=CCCC1c1ccc(F)cc1 + O[N+](=O)[O-] = N#CC1=CCCC1c1ccc(F)cc1[N+](=O)[O-] + O | -26.7 |
| N#CC1=CCCC1c1ccc(F)cc1 + Cl = N#CC1C(Cl)CCC1c1ccc(F)cc1 | -10.6 |
| N#CC1=CCCC1c1ccc(F)cc1 + ClCl = N#CC1=CCCC1c1ccc(F)c(Cl)c1 + Cl | -26.6 |
| N#CC1=CCCC1c1ccc(F)cc1 + Br = N#CC1(Br)CCCC1c1ccc(F)cc1 | -9.6 |
| N#CC1=CCCC1c1ccc(F)cc1 + [H][H] = N#CC1CCCC1c1ccc(F)cc1 | -24.8 |
| N#CC1=CCCC1c1ccc(F)cc1 + ClCl = N#CC1=CCCC1(Cl)c1ccc(F)cc1 + Cl | -29.2 |
| N#CC1=CCCC1c1ccc(F)cc1 + ClCl = N#CC1=CCC(Cl)C1c1ccc(F)cc1 + Cl | -29.5 |
| CSc1cccc2ccc(CN)cc12 + ClCl = CSc1cc(Cl)cc2ccc(CN)cc12 + Cl | -29.3 |
| CSc1cccc2ccc(CN)cc12 + ClCl = CSc1cccc2ccc(C(N)Cl)cc12 + Cl | -34.0 |
| CSc1cccc2ccc(CN)cc12 + ClCl = NCc1ccc2cccc(SCCl)c2c1 + Cl | -27.4 |
| CSc1cccc2ccc(CN)cc12 + C = CN + CSc1cccc2ccc(C)cc12 | 4.1 |
| CSc1cccc2ccc(CN)cc12 + O[N+](=O)[O-] = CSc1cc([N+](=O)[O-])cc2ccc(CN)cc12 + O | -30.5 |
| CSc1cccc2ccc(CN)cc12 + O[N+](=O)[O-] = CSc1c([N+](=O)[O-])ccc2ccc(CN)cc12 + O | -26.1 |
| CSc1cccc2ccc(CN)cc12 + ClCl = CSc1cccc2cc(Cl)c(CN)cc12 + Cl | -29.9 |
| CSc1cccc2ccc(CN)cc12 + OO = CS(=O)c1cccc2ccc(CN)cc12 + O | -51.2 |